**Conformers of CS[C@]1(CCP(C)C)C[C@@H]2CCS[C@@H]2S1 (computed, isolated molecules, atoms numbered as in the SMILES, hydrogens last, ±0.4 kJ/mol)**

conformer,shape,relative energy (kJ/mol)
1,C1-S2-C3-C4 178°; S2-C3-C4-C5 64°; C3-C4-C5-P6 178°; C4-C5-P6-C7 177°,0.00
2,C1-S2-C3-C4 -175°; S2-C3-C4-C5 -174°; C3-C4-C5-P6 -174°; C4-C5-P6-C7 -74°,4.49
3,C1-S2-C3-C4 179°; S2-C3-C4-C5 63°; C3-C4-C5-P6 176°; C4-C5-P6-C7 -53°,4.54
4,C1-S2-C3-C4 -64°; S2-C3-C4-C5 -57°; C3-C4-C5-P6 -180°; C4-C5-P6-C7 77°,8.30
5,C1-S2-C3-C4 -57°; S2-C3-C4-C5 -55°; C3-C4-C5-P6 -178°; C4-C5-P6-C7 -74°,9.70